Bond dissociation enthalpy by substituent, calculated (gas phase, 298.15 K, from a machine-learned potential, ±0.6 kcal/mol)

| substituent | molecule | product | bond dissociation enthalpy (kcal/mol) |
| --- | --- | --- | --- |
| bromo | N#Cc1ccc(CCBr)cc1 | N#Cc1ccc([CH]CBr)cc1 + [H] | 86.4 |
| H | CCc1ccc(C#N)cc1 | C[CH]c1ccc(C#N)cc1 + [H] | 86.7 |
| dimethylamino | CN(C)CCc1ccc(C#N)cc1 | CN(C)C[CH]c1ccc(C#N)cc1 + [H] | 87.0 |
| vinyl | C=CCCc1ccc(C#N)cc1 | C=CC[CH]c1ccc(C#N)cc1 + [H] | 87.3 |
| carboxy | N#Cc1ccc(CCC(=O)O)cc1 | N#Cc1ccc([CH]CC(=O)O)cc1 + [H] | 88.0 |
| hydroxymethyl | N#Cc1ccc(CCCO)cc1 | N#Cc1ccc([CH]CCO)cc1 + [H] | 88.2 |
| 2-oxopropyl | CC(=O)CCCc1ccc(C#N)cc1 | CC(=O)CC[CH]c1ccc(C#N)cc1 + [H] | 88.3 |
| 4-cyanophenyl | N#Cc1ccc(CCc2ccc(C#N)cc2)cc1 | N#Cc1ccc([CH]Cc2ccc(C#N)cc2)cc1 + [H] | 88.7 |
| amino | N#Cc1ccc(CCN)cc1 | N#Cc1ccc([CH]CN)cc1 + [H] | 88.8 |